**Bond dissociation enthalpies (computed, isolated molecules, 298.15 K, some bonds left out, ±0.5 kcal/mol)**

**COC(=O)CN(C)C(=O)CCCl**

bond: radicals formed; bond dissociation enthalpy (kcal/mol)
C-Cl: [CH2]CC(=O)N(C)CC(=O)OC + [Cl]; 85.2
C-C: CO[C]=O + [CH2]N(C)C(=O)CCCl; 85.5
C-C: [CH2]C(=O)N(C)CC(=O)OC + [CH2]Cl; 86.1
C-N: [CH2]C(=O)OC + C[N]C(=O)CCCl; 86.5
C-C: COC(=O)CN(C)[C]=O + [CH2]CCl; 86.9
C-H: COC(=O)[CH]N(C)C(=O)CCCl + [H]; 87.5
C-N: COC(=O)C[N]C(=O)CCCl + [CH3]; 90.2
C-H: [CH2]N(CC(=O)OC)C(=O)CCCl + [H]; 94.6
C-N: C[N]CC(=O)OC + O=[C]CCCl; 94.7
C-H: COC(=O)CN(C)C(=O)[CH]CCl + [H]; 96.1
C-H: COC(=O)CN(C)C(=O)C[CH]Cl + [H]; 98.3
C-H: [CH2]OC(=O)CN(C)C(=O)CCCl + [H]; 99.9
C-O: C[O] + CN(C[C]=O)C(=O)CCCl; 100.8

**CO[SiH2]c1ccc([N+](=O)[O-])cc1**

C-N: CO[SiH2]c1cc[c]cc1 + O=[N+][O-]; 72.9
Si-H: CO[SiH]c1ccc([N+](=O)[O-])cc1 + [H]; 92.2
C-O: [CH3] + [O][SiH2]c1ccc([N+](=O)[O-])cc1; 94.7
C-H: [CH2]O[SiH2]c1ccc([N+](=O)[O-])cc1 + [H]; 97.2
C-Si: CO[SiH2] + O=[N+]([O-])c1cc[c]cc1; 101.9
C-H: CO[SiH2]c1[c]cc([N+](=O)[O-])cc1 + [H]; 112.1
O-Si: C[O] + O=[N+]([O-])c1ccc([SiH2])cc1; 113.0
C-H: CO[SiH2]c1c[c]c([N+](=O)[O-])cc1 + [H]; 115.2

**N#CCNC(=O)c1cccc(Cl)c1**

C-N: [CH2]C#N + [NH]C(=O)c1cccc(Cl)c1; 83.6
C-H: N#C[CH]NC(=O)c1cccc(Cl)c1 + [H]; 84.5
C-N: N#CC[NH] + O=[C]c1cccc(Cl)c1; 96.1
C-Cl: N#CCNC(=O)c1c[c]ccc1 + [Cl]; 96.6
C-C: N#CCN[C]=O + Clc1c[c]ccc1; 102.0
N-H: N#CC[N]C(=O)c1cccc(Cl)c1 + [H]; 107.1
C-C: [C]#N + [CH2]NC(=O)c1cccc(Cl)c1; 109.4
C-H: N#CCNC(=O)c1[c]ccc(Cl)c1 + [H]; 111.7
C-H: N#CCNC(=O)c1[c]c(Cl)ccc1 + [H]; 112.7
C-H: N#CCNC(=O)c1c[c]cc(Cl)c1 + [H]; 113.3
C-H: N#CCNC(=O)c1cc[c]c(Cl)c1 + [H]; 114.8

**O=[N+]([O-])c1ccnnn1**

C-N: O=[N+][O-] + [c]1ccnnn1; 60.9
C-H: O=[N+]([O-])c1c[c]nnn1 + [H]; 109.4
C-H: O=[N+]([O-])c1[c]cnnn1 + [H]; 114.5

**CP(C)(=O)c1ccc(O)o1**

O-H: CP(C)(=O)c1ccc([O])o1 + [H]; 67.7
C-P: [CH3] + C[P](=O)c1ccc(O)o1; 85.7
C-H: [CH2]P(C)(=O)c1ccc(O)o1 + [H]; 103.0
C-O: CP(C)(=O)c1cc[c]o1 + [OH]; 118.1
C-H: CP(C)(=O)c1[c]cc(O)o1 + [H]; 120.9
C-H: CP(C)(=O)c1c[c]c(O)o1 + [H]; 121.3

**CCN1CCC(OC(C)=O)C1**

C-N: [CH2]C + CC(=O)OC1CC[N]C1; 77.8
C-C: [CH3] + [CH2]N1CCC(OC(C)=O)C1; 81.8
C-O: CCN1C[CH]CC1 + CC([O])=O; 88.5
C-H: CCN1[CH]C(OC(C)=O)CC1 + [H]; 89.0
C-H: CCN1[CH]CC(OC(C)=O)C1 + [H]; 91.4
C-H: C[CH]N1CCC(OC(C)=O)C1 + [H]; 92.1
C-C: CCN1CCC(O[C]=O)C1 + [CH3]; 94.1
C-H: CCN1CC[C](OC(C)=O)C1 + [H]; 98.4
C-H: [CH2]C(=O)OC1CCN(CC)C1 + [H]; 98.6
C-H: CCN1C[CH]C(OC(C)=O)C1 + [H]; 99.1
C-O: CCN1CCC([O])C1 + C[C]=O; 100.0
C-H: [CH2]CN1CCC(OC(C)=O)C1 + [H]; 101.7

**CCc1cscc1O**

C-C: [CH3] + [CH2]c1cscc1O; 77.9
O-H: CCc1cscc1[O] + [H]; 81.1
C-H: C[CH]c1cscc1O + [H]; 87.5
C-H: [CH2]Cc1cscc1O + [H]; 102.2
C-C: [CH2]C + Oc1[c]csc1; 106.2
C-O: CCc1[c]csc1 + [OH]; 111.4
C-H: CCc1[c]scc1O + [H]; 117.7
C-H: CCc1cs[c]c1O + [H]; 118.5

**CC(=O)NCOC(=O)C(O)C(C)C**

C-C: CC(=O)NCOC(=O)[CH]O + C[CH]C; 75.1
C-H: CC(=O)NCOC(=O)[C](O)C(C)C + [H]; 85.5
C-O: [CH2]NC(C)=O + CC(C)C(O)C([O])=O; 89.4
C-C: [CH3] + CC(C)C(O)C(=O)OCN[C]=O; 90.0
C-C: C[CH]C(O)C(=O)OCNC(C)=O + [CH3]; 90.5
C-O: CC(=O)NCOC(=O)[CH]C(C)C + [OH]; 90.7
C-C: CC(=O)NCO[C]=O + CC(C)[CH]O; 92.1
C-H: C[C](C)C(O)C(=O)OCNC(C)=O + [H]; 98.1
C-N: C[C]=O + CC(C)C(O)C(=O)OC[NH]; 98.7
C-H: [CH2]C(=O)NCOC(=O)C(O)C(C)C + [H]; 98.8
C-H: CC(=O)N[CH]OC(=O)C(O)C(C)C + [H]; 99.1
C-N: CC([NH])=O + [CH2]OC(=O)C(O)C(C)C; 99.7
C-H: [CH2]C(C)C(O)C(=O)OCNC(C)=O + [H]; 101.9
C-O: CC(=O)NC[O] + CC(C)C(O)[C]=O; 102.9
O-H: CC(=O)NCOC(=O)C([O])C(C)C + [H]; 110.7
N-H: CC(=O)[N]COC(=O)C(O)C(C)C + [H]; 113.1